Conformers (calculated, isolated molecules, atoms numbered as in the SMILES, hydrogens last, ±0.004 eV)

COCNC(=O)[C@@H](N)c1ccco1:

{"conformer": "1", "shape": "C1-O2-C3-N4 -70°; O2-C3-N4-C5 101°; C3-N4-C5-O6 4°; N4-C5-C7-N8 16°; C5-C7-N8-H21 83°; hydrogen bond N4-H···N8 2.14 Å", "delta_e_ev": 0.000}
{"conformer": "2", "shape": "C1-O2-C3-N4 70°; O2-C3-N4-C5 -102°; C3-N4-C5-O6 0°; N4-C5-C7-N8 -17°; C5-C7-N8-H21 -87°; hydrogen bond N4-H···N8 2.14 Å", "delta_e_ev": 0.001}
{"conformer": "3", "shape": "C1-O2-C3-N4 -69°; O2-C3-N4-C5 104°; C3-N4-C5-O6 -1°; N4-C5-C7-N8 -178°; C5-C7-N8-H21 48°", "delta_e_ev": 0.059}
{"conformer": "4", "shape": "C1-O2-C3-N4 -177°; O2-C3-N4-C5 94°; C3-N4-C5-O6 9°; N4-C5-C7-N8 19°; C5-C7-N8-H21 82°; hydrogen bond N4-H···N8 2.11 Å", "delta_e_ev": 0.078}
{"conformer": "5", "shape": "C1-O2-C3-N4 176°; O2-C3-N4-C5 -91°; C3-N4-C5-O6 -9°; N4-C5-C7-N8 10°; C5-C7-N8-H21 85°", "delta_e_ev": 0.080}

COc1ccc([C@@H]2O[C@@H]2Cc2ccccc2)cc1:

{"conformer": "1", "shape": "C1-O2-C3-C4 -1°; C5-C6-C7-O8 3°; O8-C9-C10-C11 -164°; C9-C10-C11-C12 -87°", "delta_e_ev": 0.000}
{"conformer": "2", "shape": "C1-O2-C3-C4 -180°; C5-C6-C7-O8 -179°; O8-C9-C10-C11 -159°; C9-C10-C11-C12 -82°", "delta_e_ev": 0.000}
{"conformer": "3", "shape": "C1-O2-C3-C4 -2°; C5-C6-C7-O8 -179°; O8-C9-C10-C11 -161°; C9-C10-C11-C12 95°", "delta_e_ev": 0.007}
{"conformer": "4", "shape": "C1-O2-C3-C4 180°; C5-C6-C7-O8 2°; O8-C9-C10-C11 -158°; C9-C10-C11-C12 98°", "delta_e_ev": 0.008}

COc1ccc([C@@H]2O[C@H]2Cc2ccccc2)cc1:

{"conformer": "1", "shape": "C1-O2-C3-C4 -180°; C5-C6-C7-O8 23°; O8-C9-C10-C11 -81°; C9-C10-C11-C12 59°", "delta_e_ev": 0.000}
{"conformer": "2", "shape": "C1-O2-C3-C4 -179°; C5-C6-C7-O8 -164°; O8-C9-C10-C11 163°; C9-C10-C11-C12 94°", "delta_e_ev": 0.003}
{"conformer": "3", "shape": "C1-O2-C3-C4 -1°; C5-C6-C7-O8 -161°; O8-C9-C10-C11 163°; C9-C10-C11-C12 -87°", "delta_e_ev": 0.004}
{"conformer": "4", "shape": "C1-O2-C3-C4 1°; C5-C6-C7-O8 19°; O8-C9-C10-C11 166°; C9-C10-C11-C12 103°", "delta_e_ev": 0.005}
{"conformer": "5", "shape": "C1-O2-C3-C4 179°; C5-C6-C7-O8 22°; O8-C9-C10-C11 165°; C9-C10-C11-C12 -31°", "delta_e_ev": 0.013}

CO[C@@H]1C[C@@H]2CNC[C@@H](S(N)(=O)=O)[C@@]2(C)O[C@H]1C(C)(C)C:

{"conformer": "1", "shape": "C1-O2-C3-C4 53°; C8-C9-S10-N11 -170°; C9-S10-N11-H35 77°; O16-C17-C18-C19 -49°; O2 on C3 equatorial; C6 on C5 equatorial; C9 on C14 equatorial; C15 on C14 axial; C18 on C17 equatorial; C4 on C5 equatorial; S10 on C9 axial; C15 on C14 axial; O16 on C14 equatorial; hydrogen bond N11-H···O16 2.05 Å", "delta_e_ev": 0.000}
{"conformer": "2", "shape": "C1-O2-C3-C4 54°; C8-C9-S10-N11 -163°; C9-S10-N11-H35 154°; O16-C17-C18-C19 -167°; O2 on C3 equatorial; C6 on C5 equatorial; C9 on C14 equatorial; C15 on C14 axial; C18 on C17 equatorial; C4 on C5 equatorial; S10 on C9 axial; C15 on C14 axial; O16 on C14 equatorial; hydrogen bond N11-H···O16 2.27 Å", "delta_e_ev": 0.038}
{"conformer": "3", "shape": "C1-O2-C3-C4 -81°; C8-C9-S10-N11 -154°; C9-S10-N11-H35 -88°; O16-C17-C18-C19 -172°; O2 on C3 equatorial; C6 on C5 equatorial; C9 on C14 equatorial; C15 on C14 axial; C18 on C17 equatorial; C4 on C5 equatorial; S10 on C9 axial; C15 on C14 axial; O16 on C14 equatorial", "delta_e_ev": 0.061}
{"conformer": "4", "shape": "C1-O2-C3-C4 -82°; C8-C9-S10-N11 -56°; C9-S10-N11-H35 -121°; O16-C17-C18-C19 62°; O2 on C3 equatorial; C6 on C5 equatorial; C9 on C14 equatorial; C15 on C14 axial; C18 on C17 equatorial; C4 on C5 equatorial; S10 on C9 axial; C15 on C14 axial; O16 on C14 equatorial", "delta_e_ev": 0.071}

CO[C@@H]1C[C@@H]2CNC[C@H](S(N)(=O)=O)[C@@]2(C)O[C@H]1C(C)(C)C:

{"conformer": "1", "shape": "C1-O2-C3-C4 -82°; C8-C9-S10-N11 176°; C9-S10-N11-H35 51°; O16-C17-C18-C19 -60°; O2 on C3 equatorial; C6 on C5 equatorial; C9 on C14 equatorial; C15 on C14 axial; C18 on C17 equatorial; C4 on C5 equatorial; S10 on C9 equatorial; C15 on C14 axial; O16 on C14 equatorial; hydrogen bond N11-H···O16 2.25 Å", "delta_e_ev": 0.000}
{"conformer": "2", "shape": "C1-O2-C3-C4 -79°; C8-C9-S10-N11 157°; C9-S10-N11-H35 -158°; O16-C17-C18-C19 -70°; O2 on C3 equatorial; C6 on C5 equatorial; C9 on C14 equatorial; C15 on C14 axial; C18 on C17 equatorial; C4 on C5 equatorial; S10 on C9 equatorial; C15 on C14 axial; O16 on C14 equatorial", "delta_e_ev": 0.036}
{"conformer": "3", "shape": "C1-O2-C3-C4 -78°; C8-C9-S10-N11 67°; C9-S10-N11-H35 -121°; O16-C17-C18-C19 177°; O2 on C3 equatorial; C6 on C5 equatorial; C9 on C14 equatorial; C15 on C14 axial; C18 on C17 equatorial; C4 on C5 equatorial; S10 on C9 equatorial; C15 on C14 axial; O16 on C14 equatorial", "delta_e_ev": 0.048}
{"conformer": "4", "shape": "C1-O2-C3-C4 -80°; C8-C9-S10-N11 68°; C9-S10-N11-H35 -125°; O16-C17-C18-C19 178°; O2 on C3 equatorial; C6 on C5 equatorial; C9 on C14 equatorial; C15 on C14 axial; C18 on C17 equatorial; C4 on C5 equatorial; S10 on C9 equatorial; C15 on C14 axial; O16 on C14 equatorial", "delta_e_ev": 0.057}
{"conformer": "5", "shape": "C1-O2-C3-C4 -79°; C8-C9-S10-N11 -49°; C9-S10-N11-H35 -119°; O16-C17-C18-C19 -60°; O2 on C3 equatorial; C6 on C5 equatorial; C9 on C14 equatorial; C15 on C14 axial; C18 on C17 equatorial; C4 on C5 equatorial; S10 on C9 equatorial; C15 on C14 axial; O16 on C14 equatorial", "delta_e_ev": 0.086}

O=C(O)N(c1ccccc1)C1CC1:

{"conformer": "1", "shape": "O1-C2-O3-H14 0°; O1-C2-N4-C5 8°; C2-N4-C5-C6 -47°; C2-N4-C11-C12 141°", "delta_e_ev": 0.000}
{"conformer": "2", "shape": "O1-C2-O3-H14 1°; O1-C2-N4-C5 -171°; C2-N4-C5-C6 125°; C2-N4-C11-C12 74°", "delta_e_ev": 0.014}
{"conformer": "3", "shape": "O1-C2-O3-H14 -176°; O1-C2-N4-C5 -6°; C2-N4-C5-C6 50°; C2-N4-C11-C12 -143°", "delta_e_ev": 0.172}
{"conformer": "4", "shape": "O1-C2-O3-H14 176°; O1-C2-N4-C5 -173°; C2-N4-C5-C6 117°; C2-N4-C11-C12 147°", "delta_e_ev": 0.180}